# Reaction enthalpies from bond strengths (computed, gas phase, 298.15 K, bond dissociation enthalpies in kJ/mol, from a machine-learned potential, ±3 kJ/mol)

CC(=O)OC(COC(F)(F)F)C1CO1 + Br -> FC(F)(F)OCBr + CC(=O)OCC1CO1: ΔH 49 kJ/mol
  broken: C-C in CC(=O)OC(COC(F)(F)F)C1CO1 366, Br-H in Br 365
  formed: C-Br in FC(F)(F)OCBr 281, C-H in CC(=O)OCC1CO1 401